Acidities of NC(C=O)C(=O)NCO, calculated (isolated molecules, 298.15 K, ±0.02 eV):

{"ion_formed": "N[C-](C=O)C(=O)NCO", "atom": "C", "deprotonation_enthalpy_ev": 14.524}
{"ion_formed": "NC(C=O)C(=O)[N-]CO", "atom": "N", "deprotonation_enthalpy_ev": 15.044}
{"ion_formed": "NC(C=O)C(=O)NC[O-]", "atom": "O", "deprotonation_enthalpy_ev": 15.386}